**Calculated enthalpies of isomers (isolated molecules, 298.15 K, machine-learned potential, ±0.013 eV)**

C12H20F3N3O:

isomer: enthalpy above the lowest of these (eV)
CC(C)[C@@]12CCO[C@@]13N[C@H](C(F)(F)F)C[C@@]3(NN)C2: 0.000
CC(C)[C@@]12CCO[C@@]13N[C@@H](C(F)(F)F)C[C@]3(NN)C2: 1.092
CC(C)[C@@]12CCO[C@@]13N[C@H](C(F)(F)F)C[C@]3(NN)C2: 1.204
CC(C)[C@@]12CCO[C@]13N[C@@H](C(F)(F)F)C[C@]3(NN)C2: 1.631

C12H18ClFN4O3Si:

CC(=O)N[C@@]1(F)CN[C@@H]([Si](C)(C)C)c2c(/C(Cl)=N/O)noc21: 0.000
CC(=O)N[C@@]1(F)CN[C@H]([Si](C)(C)C)c2c(/C(Cl)=N/O)noc21: 0.003
CC(=O)N[C@@]1(F)CN[C@@H]([Si](C)(C)C)c2c(/C(Cl)=N\O)noc21: 0.136
CC(=O)N[C@@]1(F)CN[C@H]([Si](C)(C)C)c2c(/C(Cl)=N\O)noc21: 0.170